Calculated vibrations (isolated molecules, harmonic)

[SiH3]BCCCl, C2H8BClSi:

Vibrational wavenumbers, cm⁻¹: 63, 107, 137, 184, 265, 415, 458, 514, 554, 687, 715, 844, 855, 907, 928, 945, 968, 1026, 1118, 1165, 1215, 1325, 1342, 1409, 1500, 2226, 2230, 2240, 2598, 2968, 3056, 3091, 3151
Zero-point energy: 58.9 kcal/mol
Entropy at 298.15 K (vibrations below 60 cm^-1 counted as 60): 362.8 J/(mol K)
Rotational constants (GHz): 4.154, 1.843, 1.431

[SiH3]BCOc1ccccc1, C7H11BOSi:

Vibrational wavenumbers, cm⁻¹: 43, 61, 93, 106, 147, 239, 281, 372, 421, 477, 481, 504, 519, 562, 617, 621, 705, 721, 764, 801, 830, 851, 870, 895, 904, 948, 964, 977, 997, 1011, 1043, 1083, 1104, 1140, 1172, 1194, 1248, 1285, 1326, 1347, 1360, 1439, 1490, 1532, 1633, 1652, 2217, 2230, 2261, 2600, 2996, 3035, 3182, 3189, 3199, 3205, 3213
Zero-point energy: 100.3 kcal/mol
Entropy at 298.15 K (vibrations below 60 cm^-1 counted as 60): 426.0 J/(mol K)
Rotational constants (GHz): 1.803, 0.794, 0.707

C#CC[C@H]1C=CC2=CC=C[C@H]21, C11H10:

Vibrational wavenumbers, cm⁻¹: 63, 89, 137, 185, 284, 313, 343, 416, 457, 554, 565, 642, 644, 651, 695, 710, 765, 800, 814, 848, 862, 886, 946, 954, 967, 975, 1004, 1013, 1048, 1084, 1113, 1135, 1167, 1210, 1223, 1252, 1292, 1316, 1338, 1363, 1369, 1386, 1473, 1547, 1585, 1645, 2174, 3017, 3041, 3068, 3089, 3201, 3203, 3219, 3225, 3228, 3464
Zero-point energy: 107.3 kcal/mol
Entropy at 298.15 K (vibrations below 60 cm^-1 counted as 60): 396.1 J/(mol K)
Rotational constants (GHz): 2.337, 0.818, 0.697

C1=C[C@H]2C(=C1)C=C[C@H]2C1CC1, C11H12:

Vibrational wavenumbers, cm⁻¹: 72, 84, 130, 236, 274, 305, 362, 452, 519, 559, 652, 691, 703, 743, 775, 797, 829, 843, 848, 866, 894, 929, 943, 951, 954, 985, 1005, 1018, 1048, 1071, 1074, 1105, 1112, 1137, 1156, 1189, 1200, 1223, 1225, 1260, 1286, 1297, 1330, 1362, 1384, 1422, 1473, 1516, 1548, 1585, 1646, 3008, 3043, 3138, 3143, 3155, 3194, 3201, 3217, 3222, 3225, 3228, 3238
Zero-point energy: 123.1 kcal/mol
Entropy at 298.15 K (vibrations below 60 cm^-1 counted as 60): 390.6 J/(mol K)
Rotational constants (GHz): 1.939, 1.008, 0.759

C1=C[C@H]2C(=C1)C=C[C@@H]2C1CC1, C11H12:

Vibrational wavenumbers, cm⁻¹: 68, 88, 137, 223, 266, 325, 339, 470, 486, 549, 637, 661, 705, 739, 757, 788, 832, 843, 864, 884, 896, 932, 943, 951, 965, 992, 1017, 1040, 1048, 1073, 1083, 1106, 1137, 1138, 1161, 1181, 1202, 1217, 1224, 1247, 1276, 1299, 1325, 1361, 1383, 1434, 1473, 1518, 1548, 1586, 1646, 2993, 3012, 3140, 3144, 3149, 3190, 3201, 3218, 3221, 3227, 3228, 3240
Zero-point energy: 123.0 kcal/mol
Entropy at 298.15 K (vibrations below 60 cm^-1 counted as 60): 392.0 J/(mol K)
Rotational constants (GHz): 2.279, 0.846, 0.646

C1=C[C@H]2C(=C1)C=C[C@H]2c1ccccc1, C14H12:

Vibrational wavenumbers, cm⁻¹: 14, 75, 97, 192, 213, 292, 309, 395, 410, 444, 520, 556, 611, 625, 656, 691, 701, 709, 749, 765, 797, 845, 847, 857, 867, 887, 926, 943, 952, 979, 981, 986, 1004, 1006, 1019, 1051, 1074, 1101, 1112, 1118, 1163, 1172, 1202, 1218, 1228, 1240, 1276, 1304, 1324, 1345, 1359, 1376, 1386, 1489, 1532, 1547, 1585, 1632, 1646, 1652, 3002, 3060, 3169, 3179, 3188, 3196, 3196, 3203, 3206, 3218, 3221, 3230
Zero-point energy: 134.6 kcal/mol
Entropy at 298.15 K (vibrations below 60 cm^-1 counted as 60): 422.1 J/(mol K)
Rotational constants (GHz): 1.358, 0.552, 0.499